Electron affinities of radicals (computed, gas phase, 298.15 K, from a machine-learned potential, ±0.5 kcal/mol)

{"radical": "[NH]Cc1cc2ccc(N)cc2o1", "anion": "[NH-]Cc1cc2ccc(N)cc2o1", "electron_affinity_kcal_per_mol": 25.9}
{"radical": "[O]N=CC1CCCCC1", "anion": "[O-]N=CC1CCCCC1", "electron_affinity_kcal_per_mol": 34.1}
{"radical": "[NH]c1ccc2cc(CN)oc2c1", "anion": "[NH-]c1ccc2cc(CN)oc2c1", "electron_affinity_kcal_per_mol": 39.6}
{"radical": "C#CC1CC[C](C=O)CC1", "anion": "C#CC1CC[C-](C=O)CC1", "electron_affinity_kcal_per_mol": 40.7}
{"radical": "Nc1ccc(CC(=O)N[O])cc1", "anion": "Nc1ccc(CC(=O)N[O-])cc1", "electron_affinity_kcal_per_mol": 41.1}
{"radical": "CC(=O)c1cc2cccc([NH])c2[nH]1", "anion": "CC(=O)c1cc2cccc([NH-])c2[nH]1", "electron_affinity_kcal_per_mol": 43.7}
{"radical": "N#C[CH]CCBr", "anion": "N#C[CH-]CCBr", "electron_affinity_kcal_per_mol": 44.9}
{"radical": "C=C[C](OCC=Cc1ccncc1)C(C)=O", "anion": "C=C[C-](OCC=Cc1ccncc1)C(C)=O", "electron_affinity_kcal_per_mol": 47.1}
{"radical": "Nc1ccc([CH]C(=O)NO)cc1", "anion": "Nc1ccc([CH-]C(=O)NO)cc1", "electron_affinity_kcal_per_mol": 47.2}
{"radical": "[NH]c1ccc(CC(=O)NO)cc1", "anion": "[NH-]c1ccc(CC(=O)NO)cc1", "electron_affinity_kcal_per_mol": 48.6}
{"radical": "[CH2]C(=O)c1cc2cccc(N)c2[nH]1", "anion": "[CH2-]C(=O)c1cc2cccc(N)c2[nH]1", "electron_affinity_kcal_per_mol": 53.2}
{"radical": "[CH2]C(=O)C(C=C)OCC=Cc1ccncc1", "anion": "C=CC(OCC=Cc1ccncc1)C([CH2-])=O", "electron_affinity_kcal_per_mol": 53.4}
{"radical": "Nc1ccc(CC(=O)[N]O)cc1", "anion": "Nc1ccc(CC(=O)[N-]O)cc1", "electron_affinity_kcal_per_mol": 57.6}
{"radical": "CC(=O)C1=Cc2cccc(N)c2[N]1", "anion": "CC(=O)c1cc2cccc(N)c2[n-]1", "electron_affinity_kcal_per_mol": 62.6}
{"radical": "NC(=S)[N]c1ccc(Cl)cc1", "anion": "NC(=S)[N-]c1ccc(Cl)cc1", "electron_affinity_kcal_per_mol": 69.3}
{"radical": "CSC([N]C(=O)c1ccccc1)C(C)C", "anion": "CSC([N-]C(=O)c1ccccc1)C(C)C", "electron_affinity_kcal_per_mol": 72.4}
{"radical": "[C]#CC1CCC(C=O)CC1", "anion": "[C-]#CC1CCC(C=O)CC1", "electron_affinity_kcal_per_mol": 73.6}
{"radical": "[NH]C(=S)Nc1ccc(Cl)cc1", "anion": "[NH-]C(=S)Nc1ccc(Cl)cc1", "electron_affinity_kcal_per_mol": 75.5}